Computed isomers of C9H9NO2S (isolated molecules, 298.15 K, from a machine-learned potential, ±0.2 kcal/mol)

isomer,enthalpy above the lowest of these (kcal/mol)
CS/C=C/c1ccc([N+](=O)[O-])cc1,0.0
CS/C=C\c1ccc([N+](=O)[O-])cc1,0.2